Vibrations, computed (gas phase, harmonic)

**C1C[C@H]2C[C@H](CSc3nnn[nH]3)CC[C@@H]2S1, C10H16N4S2**

Harmonic vibrations (cm^-1): 21, 33, 53, 72, 90, 142, 182, 218, 242, 258, 272, 317, 343, 375, 392, 447, 470, 486, 502, 528, 538, 624, 697, 713, 724, 758, 774, 788, 826, 852, 899, 907, 941, 961, 983, 993, 996, 1018, 1049, 1058, 1063, 1077, 1084, 1112, 1116, 1128, 1140, 1177, 1198, 1203, 1244, 1248, 1253, 1275, 1290, 1295, 1312, 1324, 1336, 1343, 1358, 1374, 1381, 1391, 1398, 1406, 1409, 1454, 1487, 1492, 1497, 1505, 1507, 1518, 2998, 3013, 3024, 3032, 3037, 3039, 3066, 3070, 3071, 3074, 3078, 3087, 3093, 3128, 3129, 3667
Zero-point energy: 697.1 kJ/mol
Entropy at 298.15 K (vibrations below 60 cm^-1 counted as 60): 511.3 J/(mol K)
Rotational constants (GHz): 1.279, 0.180, 0.168

**C1C[C@H]2C[C@@H](CSc3nnn[nH]3)CC[C@@H]2S1, C10H16N4S2**

Harmonic vibrations (cm^-1): 27, 28, 49, 80, 103, 127, 194, 212, 220, 250, 262, 301, 337, 370, 394, 448, 457, 490, 501, 531, 538, 566, 697, 713, 724, 746, 770, 800, 831, 852, 890, 905, 958, 988, 989, 994, 1005, 1043, 1049, 1058, 1083, 1084, 1087, 1107, 1120, 1132, 1142, 1174, 1195, 1210, 1250, 1254, 1258, 1275, 1295, 1298, 1310, 1326, 1335, 1336, 1350, 1369, 1383, 1393, 1398, 1404, 1407, 1452, 1486, 1492, 1494, 1502, 1507, 1517, 2996, 3002, 3004, 3014, 3037, 3038, 3040, 3056, 3068, 3071, 3079, 3089, 3094, 3122, 3129, 3668
Zero-point energy: 696.4 kJ/mol
Entropy at 298.15 K (vibrations below 60 cm^-1 counted as 60): 513.1 J/(mol K)
Rotational constants (GHz): 0.958, 0.186, 0.176

**C1C[C@H]2C[C@H](/N=N/c3nnsn3)SC[C@@H]2N1, C8H12N6S2**

Harmonic vibrations (cm^-1): 23, 37, 46, 81, 101, 117, 159, 198, 245, 289, 315, 328, 352, 377, 421, 489, 499, 551, 567, 605, 646, 687, 715, 754, 764, 783, 797, 808, 842, 856, 882, 934, 938, 960, 988, 1023, 1028, 1035, 1071, 1102, 1116, 1136, 1161, 1171, 1205, 1221, 1232, 1256, 1273, 1286, 1295, 1315, 1331, 1341, 1346, 1359, 1366, 1401, 1414, 1470, 1472, 1478, 1481, 1501, 1523, 1567, 3001, 3024, 3029, 3046, 3052, 3063, 3065, 3080, 3098, 3116, 3117, 3495
Zero-point energy: 570.1 kJ/mol
Entropy at 298.15 K (vibrations below 60 cm^-1 counted as 60): 504.2 J/(mol K)
Rotational constants (GHz): 0.907, 0.198, 0.187

**C1C[C@H]2C[C@@H](/N=N/c3nnsn3)SC[C@H]2N1, C8H12N6S2**

Harmonic vibrations (cm^-1): 27, 34, 49, 76, 101, 122, 164, 203, 238, 300, 317, 337, 357, 393, 419, 460, 534, 560, 593, 609, 658, 706, 717, 758, 775, 793, 797, 824, 836, 858, 878, 886, 934, 959, 974, 992, 1022, 1027, 1049, 1086, 1112, 1118, 1152, 1166, 1211, 1218, 1245, 1259, 1270, 1282, 1306, 1316, 1326, 1342, 1351, 1368, 1379, 1384, 1405, 1461, 1473, 1476, 1478, 1511, 1530, 1568, 3015, 3029, 3059, 3061, 3066, 3071, 3073, 3079, 3100, 3125, 3130, 3532
Zero-point energy: 571.0 kJ/mol
Entropy at 298.15 K (vibrations below 60 cm^-1 counted as 60): 502.2 J/(mol K)
Rotational constants (GHz): 0.856, 0.233, 0.206

**C1C[C@H]2CC(O[C@@H]3OC[C@@H]4CCO[C@H]43)C[C@@H]2C1, C14H22O3**

Harmonic vibrations (cm^-1): 20, 34, 48, 88, 102, 104, 120, 194, 214, 228, 285, 308, 335, 362, 460, 479, 492, 518, 570, 592, 606, 629, 655, 677, 708, 765, 834, 836, 843, 877, 901, 905, 920, 934, 945, 963, 972, 976, 995, 996, 998, 1020, 1046, 1071, 1093, 1119, 1132, 1138, 1140, 1146, 1154, 1167, 1172, 1186, 1189, 1211, 1216, 1227, 1237, 1251, 1256, 1280, 1283, 1292, 1297, 1300, 1318, 1322, 1326, 1327, 1349, 1352, 1366, 1368, 1372, 1387, 1398, 1402, 1411, 1428, 1470, 1487, 1491, 1497, 1502, 1504, 1520, 1530, 1532, 2971, 2979, 2996, 3023, 3034, 3040, 3040, 3042, 3042, 3044, 3053, 3063, 3066, 3067, 3090, 3101, 3103, 3104, 3115, 3119, 3122, 3130
Zero-point energy: 915.8 kJ/mol
Entropy at 298.15 K (vibrations below 60 cm^-1 counted as 60): 515.1 J/(mol K)
Rotational constants (GHz): 1.245, 0.201, 0.190

**C1C[C@H]2C[C@H](O[C@H]3OC[C@H]4CCO[C@H]43)C[C@H]2C1, C14H22O3**

Harmonic vibrations (cm^-1): 16, 47, 64, 74, 100, 129, 185, 236, 260, 284, 287, 355, 361, 377, 454, 496, 524, 559, 585, 600, 632, 667, 683, 695, 784, 824, 835, 850, 860, 864, 907, 912, 928, 937, 938, 959, 965, 986, 995, 1004, 1008, 1021, 1041, 1048, 1062, 1069, 1080, 1086, 1107, 1143, 1146, 1155, 1166, 1185, 1202, 1209, 1218, 1224, 1243, 1260, 1265, 1271, 1279, 1295, 1311, 1312, 1316, 1323, 1327, 1338, 1341, 1348, 1349, 1357, 1359, 1371, 1375, 1377, 1396, 1400, 1432, 1490, 1494, 1494, 1496, 1507, 1513, 1518, 1530, 2994, 3022, 3023, 3025, 3037, 3038, 3046, 3048, 3053, 3061, 3064, 3075, 3094, 3095, 3097, 3102, 3104, 3107, 3113, 3114, 3127, 3132
Zero-point energy: 919.0 kJ/mol
Entropy at 298.15 K (vibrations below 60 cm^-1 counted as 60): 501.2 J/(mol K)
Rotational constants (GHz): 1.233, 0.244, 0.228